## Bond dissociation enthalpy by substituent, computed (gas phase, 298.15 K, machine-learned potential, ±0.5 kcal/mol)

substituent	molecule	product	bond dissociation enthalpy (kcal/mol)
vinyl	C=Cc1ccc2ccc(N(C)C)nc2c1	C=Cc1c[c]c2ccc(N(C)C)nc2c1 + [H]	112.5
mercapto	CN(C)c1ccc2ccc(S)cc2n1	CN(C)c1ccc2[c]cc(S)cc2n1 + [H]	112.6
methoxycarbonyl	COC(=O)c1ccc2ccc(N(C)C)nc2c1	COC(=O)c1c[c]c2ccc(N(C)C)nc2c1 + [H]	112.8
acetoxy	CC(=O)Oc1ccc2ccc(N(C)C)nc2c1	CC(=O)Oc1c[c]c2ccc(N(C)C)nc2c1 + [H]	112.9
cyano	CN(C)c1ccc2ccc(C#N)cc2n1	CN(C)c1ccc2[c]cc(C#N)cc2n1 + [H]	113.1

substituent	molecule	product	bond dissociation enthalpy (kcal/mol)
mercapto	C=NC(=O)CS	C=N[C]=O + [CH2]S	62.8
acetyl	C=NC(=O)CC(C)=O	C=N[C]=O + [CH2]C(C)=O	64.0
acetamido	C=NC(=O)CNC(C)=O	C=N[C]=O + [CH2]NC(C)=O	64.5
cyclopropyl	C=NC(=O)CC1CC1	C=N[C]=O + [CH2]C1CC1	67.4
dihydroxyboryl	C=NC(=O)CB(O)O	C=N[C]=O + [CH2]B(O)O	70.9

substituent	molecule	product	bond dissociation enthalpy (kcal/mol)
H	O=C1C=CC=CC1	O=C1C=[C]C=CC1 + [H]	110.0
propargyl	C#CCC1C=CC=CC1=O	C#CCC1C=C[C]=CC1=O + [H]	110.2
methoxycarbonyl	COC(=O)C1C=CC=CC1=O	COC(=O)C1C=C[C]=CC1=O + [H]	110.5
4-nitrophenyl	O=C1C=CC=CC1c1ccc([N+](=O)[O-])cc1	O=C1C=[C]C=CC1c1ccc([N+](=O)[O-])cc1 + [H]	110.5
chloro	O=C1C=CC=CC1Cl	O=C1C=[C]C=CC1Cl + [H]	110.8